**Bonds broken and formed (computed, gas phase, 298.15 K, bond dissociation enthalpies in kcal/mol, from a machine-learned potential, ±0.5 kcal/mol)**

SC=COCCCl + [H][H] -> Cl + CCOC=CS; broken Cl-C in SC=COCCCl 84.5, H-H in [H][H] 104.1; formed Cl-H in Cl 103.0, C-H in CCOC=CS 102.8; ΔH 188.6 - 205.8 = -17.2 kcal/mol

CCC1CC(C(C)(C)C)CO1 + O -> CO + CCC1CC(C(C)C)CO1; broken C-C in CCC1CC(C(C)(C)C)CO1 86.7, O-H in O 118.6; formed C-O in CO 91.8, C-H in CCC1CC(C(C)C)CO1 97.6; ΔH 205.3 - 189.4 = 15.9 kcal/mol

[SiH3]c1ccccn1 + Cl -> [SiH3]c1ccc(Cl)cn1 + [H][H]; broken C-H in [SiH3]c1ccccn1 112.8, Cl-H in Cl 103.0; formed C-Cl in [SiH3]c1ccc(Cl)cn1 96.2, H-H in [H][H] 104.1; ΔH 215.8 - 200.3 = 15.5 kcal/mol

C=CCC=CCBr + Cl -> C=CC(Cl)C=CCBr + [H][H]; broken C-H in C=CCC=CCBr 74.9, Cl-H in Cl 103.0; formed C-Cl in C=CC(Cl)C=CCBr 58.8, H-H in [H][H] 104.1; ΔH 177.9 - 162.9 = 15.0 kcal/mol